# Computed enthalpies of isomers (isolated molecules, 298.15 K)

## C10H6BrF (±0.02 eV)

isomer: ΔH relative to the lowest isomer listed (eV)
Fc1ccc2cccc(Br)c2c1: 0.000
Fc1cccc2ccc(Br)cc12: 0.007

## C11H16S (±0.01 eV)

C#C[C@@]12CCCCS[C@@H]1CCC2: 0.000
C#C[C@@]12CCCCS[C@H]1CCC2: 0.072

## C8H13O3P (±0.01 eV)

CC(=O)[C@@H](O)/C=C\C(=O)P(C)C: 0.000
CC(=O)[C@@H](O)/C=C/C(=O)P(C)C: 0.004

## C10H19NO3S3 (±0.012 eV)

CC(C)(C)[C@@]12C[C@@H](S(N)(=O)=O)CS[C@@H]1OCS2: 0.000
CC(C)(C)[C@@]12C[C@H](S(N)(=O)=O)CS[C@@H]1OCS2: 0.077
CC(C)(C)[C@@]12C[C@H](S(N)(=O)=O)CS[C@H]1OCS2: 0.415
CC(C)(C)[C@@]12C[C@@H](S(N)(=O)=O)CS[C@H]1OCS2: 0.573

## C7H9BrO (±0.008 eV)

C#C[C@@H]1CCC[C@@H](Br)O1: 0.000
C#C[C@@H]1CCC[C@H](Br)O1: 0.138

## C6H7NO2 (±0.018 eV)

C=C[C@@H](C#N)CC(=O)O: 0.000
COc1ccc(O)cn1: 0.139
C#C[C@@H](O)[C@@H](O)CC#N: 1.934
O=NCCc1ccco1: 2.667

## C15H18N2OS (±0.013 eV)

O[C@@H]1SCC[C@@H]1CCCc1ncnc2ccccc12: 0.000
O[C@@H]1SCC[C@H]1CCCc1ncnc2ccccc12: 0.062

## C7H11NO3S (±0.01 eV)

C#CC/C(=N\CS(C)(=O)=O)OC: 0.000
C#CC/C(=N/CS(C)(=O)=O)OC: 0.193